Enthalpies of homolysis, computed (gas phase, 298.15 K, machine-learned potential, ±1.9 kJ/mol):

CSc1cocn1

| bond | radicals formed | enthalpy of homolysis (kJ/mol) |
| --- | --- | --- |
| C-S | [CH3] + [S]c1cocn1 | 279.3 |
| C-S | C[S] + [c]1cocn1 | 386.6 |
| C-H | [CH2]Sc1cocn1 + [H] | 399.2 |
| C-H | CSc1co[c]n1 + [H] | 495.1 |
| C-H | CSc1[c]ocn1 + [H] | 512.2 |

CSc1nc(Br)co1

| bond | radicals formed | enthalpy of homolysis (kJ/mol) |
| --- | --- | --- |
| C-S | [CH3] + [S]c1nc(Br)co1 | 287.5 |
| C-Br | CSc1n[c]co1 + [Br] | 357.1 |
| C-S | C[S] + Brc1co[c]n1 | 397.1 |
| C-H | [CH2]Sc1nc(Br)co1 + [H] | 403.1 |
| C-H | CSc1nc(Br)[c]o1 + [H] | 516.1 |

CSc1nc(F)co1

| bond | radicals formed | enthalpy of homolysis (kJ/mol) |
| --- | --- | --- |
| C-S | [CH3] + Fc1coc([S])n1 | 283.4 |
| C-S | C[S] + Fc1co[c]n1 | 396.7 |
| C-H | [CH2]Sc1nc(F)co1 + [H] | 402.8 |
| C-H | CSc1nc(F)[c]o1 + [H] | 518.4 |
| C-F | CSc1n[c]co1 + [F] | 540.6 |